**Conformers (computed, isolated molecules, atoms numbered as in the SMILES, hydrogens last, machine-learned potential, ±0.4 kJ/mol)**

**COc1ccc(-c2ccnc(S(C)(=O)=O)n2)cc1**

conformer,shape,energy above the lowest (kJ/mol)
1,C1-O2-C3-C4 0°; C5-C6-C7-C8 169°; N10-C11-S12-C13 0°,0.00
2,C1-O2-C3-C4 180°; C5-C6-C7-C8 -164°; N10-C11-S12-C13 12°,1.48
3,C1-O2-C3-C4 -180°; C5-C6-C7-C8 19°; N10-C11-S12-C13 -180°,3.96
4,C1-O2-C3-C4 0°; C5-C6-C7-C8 161°; N10-C11-S12-C13 159°,4.65

**CN(C)[C@@H]1N[C@H]1CF**

conformer,shape,energy above the lowest (kJ/mol)
1,C1-N2-C4-N5 153°; N5-C6-C7-F8 -86°,0.00
2,C1-N2-C4-N5 47°; N5-C6-C7-F8 41°,4.21
3,C1-N2-C4-N5 163°; N5-C6-C7-F8 -72°,8.28
4,C1-N2-C4-N5 51°; N5-C6-C7-F8 163°,9.40